Reaction enthalpies from bond strengths, computed (gas phase, 298.15 K, bond dissociation enthalpies in kJ/mol, from a machine-learned potential, ±2 kJ/mol)

CC(=O)Oc1ccc(C(C)=O)[nH]1 + chlorine, ClCl -> hydrogen chloride, Cl + CC(=O)Oc1cc(Cl)c(C(C)=O)[nH]1: ΔH -109 kJ/mol
  broken: H-C in CC(=O)Oc1ccc(C(C)=O)[nH]1 499, Cl-Cl in chlorine, ClCl 242
  formed: H-Cl in hydrogen chloride, Cl 431, C-Cl in CC(=O)Oc1cc(Cl)c(C(C)=O)[nH]1 419

CC(=O)Oc1ccc(C)[nH]1 + hydrogen chloride, Cl -> chloromethane, CCl + CC(=O)Oc1ccc[nH]1: ΔH 44 kJ/mol
  broken: C-C in CC(=O)Oc1ccc(C)[nH]1 466, Cl-H in hydrogen chloride, Cl 431
  formed: C-Cl in chloromethane, CCl 350, C-H in CC(=O)Oc1ccc[nH]1 503